Proton affinities, computed (isolated molecules, 298.15 K, ±0.5 kcal/mol):

**CC(=O)NC(CC=O)OC(C)=O**

ion formed,atom,proton affinity (kcal/mol)
CC(=O)OC(CC=O)NC(C)=[OH+],O,218.3

**CC(=O)[SiH2]OC[N+](=O)[O-]**

ion formed,atom,proton affinity (kcal/mol)
CC(=[OH+])[SiH2]OC[N+](=O)[O-],O,200.3

**CC(C)c1ccc([N+](=O)[O-])nc1**

ion formed,atom,proton affinity (kcal/mol)
CC(C)c1ccc([N+](=O)[O-])[nH+]c1,N,213.8